Isomers, computed (gas phase, 298.15 K):

C5H7ClO2 (±1.5 kJ/mol):

isomer: ΔH relative to the lowest isomer listed (kJ/mol)
O=C1OCC[C@H]1CCl: 0
CCC(=O)CC(=O)Cl: 20
CC(=O)/C=C(\O)CCl: 31
O=C(O)[C@H]1C[C@@H]1CCl: 39
O=C(/C=C\O)CCCl: 48
O=C[C@H]1CO[C@H](Cl)C1: 82
O=CC/C(O)=C/CCl: 102
O=C/C=C/OCCCl: 137
O=C(CCCl)[C@H]1CO1: 161
CO/C=C/[C@H](Cl)C=O: 164
C=C[C@H](O)O/C=C\Cl: 184
C#CC[C@](O)(Cl)OC: 210

C17H26N2OS2 (±4 kJ/mol):

CCC1(O[C@]23CCCCC[C@H]2Sc2[nH]cnc23)CCSCC1: 0
N#C[C@]1(N[C@]23C[C@H]4SCC[C@H]4CC[C@H]2CCCS3)CCCO1: 20

C8H20N2O4S2Si (±1.1 kJ/mol):

C[C@H]([Si](C)(C)[C@@H]1C[C@H](S(N)(=O)=O)C1)S(N)(=O)=O: 0
C[C@H]([Si](C)(C)[C@@H]1C[C@@H](S(N)(=O)=O)C1)S(N)(=O)=O: 14